Tautomers (calculated, isolated molecules, 298.15 K, machine-learned potential, ±0.02 eV):

tautomer A: tautomer B | ΔH (A to B) (eV) | ΔG (A to B) (eV)
- CN(C[Si](C)(C)C)C(O)=CCN: CN(C[Si](C)(C)C)C(=O)CCN | -0.891 | -0.922
- CP(C)C=C=CC=C(N)O: CP(C)C=C=CCC(N)=O | -0.765 | -0.787
- CP(C)C=C=CCC(=N)O: CP(C)C=C=CCC(N)=O | -0.496 | -0.519